**Computed bonds broken and formed (gas phase, 298.15 K, bond dissociation enthalpies in kJ/mol, ±2 kJ/mol)**

CC(N=O)B(O)O + CCl (chloromethane) → C (methane) + O=NC(CCl)B(O)O: ΔH -14.6 kJ/mol
  broken: H-C in CC(N=O)B(O)O 424.1, C-Cl in CCl (chloromethane) 349.7
  formed: H-C in C (methane) 438.0, C-Cl in O=NC(CCl)B(O)O 350.4

COC(O)CN(C)C + ClCl (chlorine) → Cl (hydrogen chloride) + CN(C)CC(O)OCCl: ΔH -135.7 kJ/mol
  broken: H-C in COC(O)CN(C)C 405.5, Cl-Cl in ClCl (chlorine) 242.0
  formed: H-Cl in Cl (hydrogen chloride) 431.1, C-Cl in CN(C)CC(O)OCCl 352.1

C#Cc1cccc(NCCc2ccccc2)c1 + [H][H] (hydrogen) → Cc1ccccc1 (toluene) + C#Cc1cccc(NC)c1: ΔH -27.4 kJ/mol
  broken: C-C in C#Cc1cccc(NCCc2ccccc2)c1 295.2, H-H in [H][H] (hydrogen) 435.4
  formed: C-H in Cc1ccccc1 (toluene) 374.7, C-H in C#Cc1cccc(NC)c1 383.3